# Computed conformers (gas phase, atoms numbered as in the SMILES, hydrogens last, ±0.4 kJ/mol)

## CP(C)n1cc(/C=N\[C@@H]2COC[C@@H]2CN)nc1CN

conformer: shape | energy above the lowest (kJ/mol)
- 1: C1-P2-N4-C5 51°; C5-C6-C7-N8 11°; C7-N8-C9-C10 -84°; C12-C13-C14-N15 -174°; C13-C14-N15-H36 -168° | 0.00
- 2: C1-P2-N4-C5 32°; C5-C6-C7-N8 -177°; C7-N8-C9-C10 -81°; C12-C13-C14-N15 176°; C13-C14-N15-H36 -69° | 0.67
- 3: C1-P2-N4-C5 72°; C5-C6-C7-N8 16°; C7-N8-C9-C10 -88°; C12-C13-C14-N15 65°; C13-C14-N15-H36 -64° | 1.79
- 4: C1-P2-N4-C5 30°; C5-C6-C7-N8 173°; C7-N8-C9-C10 -142°; C12-C13-C14-N15 65°; C13-C14-N15-H36 66° | 2.57
- 5: C1-P2-N4-C5 -50°; C5-C6-C7-N8 -171°; C7-N8-C9-C10 -90°; C12-C13-C14-N15 70°; C13-C14-N15-H36 71° | 7.75

## CP(C)n1cc(/C=N\[C@@H]2COC[C@H]2CN)nc1CN

- 1: C1-P2-N4-C5 -31°; C5-C6-C7-N8 -174°; C7-N8-C9-C10 -80°; C12-C13-C14-N15 178°; C13-C14-N15-H36 66° | 0.00
- 2: C1-P2-N4-C5 71°; C5-C6-C7-N8 -173°; C7-N8-C9-C10 -85°; C12-C13-C14-N15 61°; C13-C14-N15-H36 -48° | 0.76
- 3: C1-P2-N4-C5 41°; C5-C6-C7-N8 168°; C7-N8-C9-C10 -131°; C12-C13-C14-N15 -176°; C13-C14-N15-H36 -58°; hydrogen bond N15-H···N16 2.16 Å | 4.90
- 4: C1-P2-N4-C5 54°; C5-C6-C7-N8 -174°; C7-N8-C9-C10 -87°; C12-C13-C14-N15 -167°; C13-C14-N15-H36 -46° | 6.38
- 5: C1-P2-N4-C5 129°; C5-C6-C7-N8 -171°; C7-N8-C9-C10 -173°; C12-C13-C14-N15 -84°; C13-C14-N15-H36 -38° | 7.82

## CP(C)n1ccc(C(=O)O)c1

- 1: C1-P2-N4-C5 50°; C6-C7-C8-O9 0°; C7-C8-O10-H20 180° | 0.00
- 2: C1-P2-N4-C5 -129°; C6-C7-C8-O9 0°; C7-C8-O10-H20 -180° | 0.44
- 3: C1-P2-N4-C5 129°; C6-C7-C8-O9 180°; C7-C8-O10-H20 180° | 0.46
- 4: C1-P2-N4-C5 51°; C6-C7-C8-O9 180°; C7-C8-O10-H20 180° | 0.92